## Vibrations, computed (gas phase, harmonic)

### C=C(C)[C@H]1C[C@@H]1N, C6H11N

Harmonic vibrations (cm^-1): 52, 151, 189, 222, 262, 359, 383, 434, 498, 537, 710, 783, 828, 850, 910, 913, 937, 963, 1028, 1049, 1064, 1079, 1108, 1125, 1178, 1243, 1261, 1271, 1370, 1411, 1436, 1453, 1487, 1500, 1505, 1662, 1704, 3027, 3088, 3103, 3127, 3149, 3153, 3155, 3237, 3247, 3505, 3589
Zero-point energy: 4.358 eV
Entropy at 298.15 K (vibrations below 60 cm^-1 counted as 60): 362.1 J/(mol K)
Rotational constants (GHz): 4.782, 1.795, 1.423

### C=C(C)[C@H]1C[C@H]1N(C)C, C8H15N

Harmonic vibrations (cm^-1): 58, 87, 130, 201, 217, 253, 254, 282, 315, 365, 402, 431, 459, 530, 620, 725, 765, 772, 855, 897, 931, 949, 1001, 1022, 1050, 1064, 1070, 1072, 1098, 1125, 1143, 1146, 1204, 1224, 1260, 1314, 1335, 1382, 1409, 1415, 1440, 1456, 1469, 1484, 1492, 1499, 1503, 1507, 1515, 1521, 1688, 2942, 2947, 3033, 3035, 3076, 3078, 3103, 3126, 3129, 3133, 3141, 3147, 3161, 3231, 3240
Zero-point energy: 5.885 eV
Entropy at 298.15 K (vibrations below 60 cm^-1 counted as 60): 410.0 J/(mol K)
Rotational constants (GHz): 2.499, 1.157, 1.041

### C=C(C)[C@H]1C[C@@H]1N(C)C, C8H15N

Harmonic vibrations (cm^-1): 47, 87, 115, 169, 197, 252, 256, 280, 295, 360, 392, 457, 469, 514, 538, 714, 782, 807, 911, 923, 942, 966, 978, 1032, 1046, 1061, 1065, 1077, 1107, 1109, 1124, 1147, 1201, 1231, 1257, 1262, 1319, 1361, 1409, 1432, 1439, 1451, 1465, 1486, 1491, 1499, 1503, 1504, 1508, 1521, 1704, 2942, 2948, 3026, 3040, 3076, 3079, 3086, 3124, 3127, 3128, 3146, 3148, 3152, 3236, 3244
Zero-point energy: 5.875 eV
Entropy at 298.15 K (vibrations below 60 cm^-1 counted as 60): 414.8 J/(mol K)
Rotational constants (GHz): 3.007, 0.993, 0.803

### C=C(C)[C@H]1C[C@H]1Oc1ccccc1, C12H14O

Harmonic vibrations (cm^-1): 34, 44, 58, 143, 159, 191, 252, 273, 334, 355, 416, 420, 448, 498, 517, 585, 620, 647, 702, 722, 757, 766, 792, 820, 834, 888, 900, 903, 940, 978, 996, 1000, 1016, 1032, 1045, 1048, 1071, 1076, 1099, 1110, 1138, 1170, 1184, 1189, 1227, 1286, 1318, 1328, 1356, 1382, 1402, 1420, 1456, 1488, 1492, 1495, 1508, 1531, 1639, 1651, 1690, 3038, 3108, 3136, 3137, 3143, 3153, 3157, 3183, 3190, 3203, 3211, 3222, 3233, 3248
Zero-point energy: 6.212 eV
Entropy at 298.15 K (vibrations below 60 cm^-1 counted as 60): 450.9 J/(mol K)
Rotational constants (GHz): 1.402, 0.553, 0.503

### C=C(C)[C@H]1C[C@H]1S(C)(=O)=O, C7H12O2S

Harmonic vibrations (cm^-1): 53, 92, 138, 165, 210, 218, 230, 272, 308, 345, 389, 410, 474, 500, 531, 587, 682, 707, 762, 791, 853, 913, 920, 937, 973, 983, 1005, 1024, 1062, 1077, 1091, 1121, 1144, 1180, 1211, 1318, 1339, 1352, 1377, 1388, 1417, 1450, 1460, 1468, 1482, 1498, 1513, 1689, 3038, 3056, 3113, 3138, 3139, 3154, 3156, 3165, 3170, 3186, 3230, 3252
Zero-point energy: 4.954 eV
Entropy at 298.15 K (vibrations below 60 cm^-1 counted as 60): 424.1 J/(mol K)
Rotational constants (GHz): 1.907, 0.904, 0.829

### C=C(C)[C@H]1C[C@H]1SC, C7H12S

Harmonic vibrations (cm^-1): 57, 66, 110, 171, 179, 187, 252, 316, 380, 394, 505, 573, 683, 706, 742, 776, 850, 916, 926, 944, 976, 988, 1003, 1025, 1057, 1068, 1080, 1126, 1142, 1211, 1273, 1321, 1356, 1406, 1428, 1448, 1474, 1485, 1488, 1491, 1499, 1706, 3027, 3042, 3087, 3128, 3130, 3133, 3141, 3144, 3149, 3153, 3234, 3237
Zero-point energy: 4.674 eV
Entropy at 298.15 K (vibrations below 60 cm^-1 counted as 60): 407.0 J/(mol K)
Rotational constants (GHz): 2.830, 1.133, 1.010